**Vibrations (computed, gas phase, harmonic)**

COC(CC(=O)O)(CS(C)(=O)=O)OC, C7H14O6S

Harmonic vibrations (cm^-1): 22, 42, 70, 97, 102, 125, 133, 178, 187, 211, 217, 226, 262, 275, 306, 342, 354, 368, 394, 398, 477, 520, 530, 578, 619, 658, 677, 717, 802, 818, 855, 907, 922, 980, 982, 1042, 1068, 1098, 1140, 1157, 1176, 1183, 1186, 1208, 1222, 1225, 1265, 1297, 1342, 1343, 1354, 1374, 1429, 1440, 1450, 1456, 1466, 1469, 1478, 1507, 1512, 1521, 1526, 1823, 3031, 3036, 3068, 3083, 3085, 3104, 3110, 3147, 3148, 3150, 3154, 3169, 3197, 3771
Zero-point energy: 588 kJ/mol
Entropy at 298.15 K (vibrations below 60 cm^-1 counted as 60): 528.3 J/(mol K)
Rotational constants (GHz): 0.686, 0.567, 0.426

CC(=O)OC[C@H](N)c1ccc([N+](=O)[O-])cc1, C10H12N2O4

Harmonic vibrations (cm^-1): 27, 37, 41, 55, 60, 82, 96, 162, 172, 246, 272, 290, 305, 337, 359, 420, 440, 480, 507, 530, 541, 610, 638, 651, 691, 712, 768, 815, 843, 859, 871, 879, 900, 943, 990, 1003, 1008, 1034, 1059, 1074, 1082, 1114, 1132, 1138, 1192, 1214, 1250, 1267, 1314, 1332, 1345, 1355, 1386, 1395, 1408, 1428, 1454, 1479, 1482, 1488, 1532, 1585, 1647, 1654, 1660, 1802, 3012, 3067, 3086, 3142, 3153, 3182, 3184, 3211, 3234, 3235, 3504, 3590
Zero-point energy: 577 kJ/mol
Entropy at 298.15 K (vibrations below 60 cm^-1 counted as 60): 530.3 J/(mol K)
Rotational constants (GHz): 1.606, 0.203, 0.188

NCCOC(=O)NCC=O, C5H10N2O3

Harmonic vibrations (cm^-1): 8, 40, 72, 99, 119, 176, 207, 219, 249, 284, 327, 456, 465, 506, 680, 729, 789, 795, 851, 875, 922, 934, 1021, 1091, 1098, 1118, 1149, 1206, 1223, 1252, 1254, 1272, 1348, 1377, 1407, 1413, 1452, 1492, 1507, 1510, 1557, 1659, 1776, 1794, 2972, 2997, 3022, 3047, 3071, 3087, 3132, 3514, 3599, 3643
Zero-point energy: 430 kJ/mol
Entropy at 298.15 K (vibrations below 60 cm^-1 counted as 60): 444.6 J/(mol K)
Rotational constants (GHz): 2.859, 0.553, 0.478

CO[C@H](C)CCC#N, C6H11NO

Harmonic vibrations (cm^-1): 36, 68, 104, 181, 202, 221, 272, 302, 362, 382, 472, 494, 593, 778, 836, 889, 941, 974, 1040, 1104, 1125, 1135, 1184, 1188, 1207, 1254, 1282, 1348, 1362, 1392, 1414, 1423, 1476, 1482, 1483, 1495, 1504, 1513, 1521, 2295, 2989, 3007, 3043, 3054, 3069, 3076, 3105, 3122, 3129, 3129, 3141
Zero-point energy: 432 kJ/mol
Entropy at 298.15 K (vibrations below 60 cm^-1 counted as 60): 400.3 J/(mol K)
Rotational constants (GHz): 2.895, 1.298, 1.120

CCC[Si](C)(C)[C@H](Nc1ccon1)c1ccnc(CC)n1, C15H24N4OSi

Harmonic vibrations (cm^-1): 15, 19, 25, 36, 53, 60, 64, 78, 105, 126, 144, 146, 158, 167, 172, 180, 185, 196, 232, 240, 247, 268, 288, 304, 326, 359, 399, 416, 460, 524, 566, 584, 588, 602, 645, 661, 680, 698, 714, 721, 728, 750, 767, 778, 791, 799, 812, 820, 830, 845, 865, 877, 883, 899, 915, 934, 950, 1002, 1006, 1020, 1022, 1031, 1048, 1074, 1077, 1094, 1094, 1113, 1138, 1157, 1169, 1215, 1228, 1246, 1254, 1274, 1286, 1291, 1308, 1313, 1332, 1337, 1365, 1377, 1405, 1415, 1433, 1439, 1451, 1456, 1463, 1468, 1473, 1478, 1488, 1503, 1505, 1508, 1511, 1515, 1517, 1548, 1606, 1622, 1638, 3009, 3027, 3029, 3030, 3032, 3040, 3052, 3066, 3068, 3081, 3104, 3107, 3110, 3111, 3113, 3116, 3122, 3123, 3133, 3173, 3215, 3264, 3286, 3563
Zero-point energy: 987 kJ/mol
Entropy at 298.15 K (vibrations below 60 cm^-1 counted as 60): 681.0 J/(mol K)
Rotational constants (GHz): 0.316, 0.232, 0.178

N#Cc1c(C=O)c(Cc2nc[nH]n2)c2nnsc2c1N, C11H7N7OS

Harmonic vibrations (cm^-1): 29, 32, 42, 52, 83, 152, 157, 166, 197, 214, 219, 266, 272, 292, 353, 357, 377, 397, 408, 466, 472, 498, 522, 553, 557, 561, 580, 626, 652, 681, 692, 711, 732, 769, 798, 827, 845, 875, 972, 975, 992, 998, 1005, 1070, 1102, 1150, 1159, 1169, 1214, 1257, 1292, 1319, 1334, 1366, 1370, 1387, 1434, 1449, 1487, 1488, 1490, 1505, 1563, 1600, 1623, 1669, 1752, 2254, 3033, 3073, 3139, 3272, 3558, 3677, 3682
Zero-point energy: 481 kJ/mol
Entropy at 298.15 K (vibrations below 60 cm^-1 counted as 60): 548.5 J/(mol K)
Rotational constants (GHz): 0.410, 0.284, 0.184